## Conformers, computed (gas phase, atoms numbered as in the SMILES, hydrogens last, machine-learned potential, ±0.4 kJ/mol)

### c1nsc2c1[C@H]1CCN[C@@H]1C2

| conformer | shape | relative energy (kJ/mol) |
| --- | --- | --- |
| 1 | differs in other angles | 0.00 |
| 2 | differs in other angles | 1.56 |

### CC(C)(C)CC(=N)OCCC(=O)O

| conformer | shape | relative energy (kJ/mol) |
| --- | --- | --- |
| 1 | C1-C2-C5-C6 -57°; C2-C5-C6-N7 -88°; C5-C6-O8-C9 180°; C6-O8-C9-C10 180°; O8-C9-C10-C11 68° | 0.00 |
| 2 | C1-C2-C5-C6 -62°; C2-C5-C6-N7 90°; C5-C6-O8-C9 178°; C6-O8-C9-C10 -91°; O8-C9-C10-C11 73° | 1.03 |
| 3 | C1-C2-C5-C6 57°; C2-C5-C6-N7 88°; C5-C6-O8-C9 177°; C6-O8-C9-C10 180°; O8-C9-C10-C11 180° | 1.88 |
| 4 | C1-C2-C5-C6 -58°; C2-C5-C6-N7 -88°; C5-C6-O8-C9 180°; C6-O8-C9-C10 90°; O8-C9-C10-C11 -83° | 7.02 |

### COC(=O)CC(=O)[C@H](O)S

| conformer | shape | relative energy (kJ/mol) |
| --- | --- | --- |
| 1 | C1-O2-C3-O4 0°; O2-C3-C5-C6 165°; C3-C5-C6-O7 -107°; C5-C6-C8-O9 -163°; C6-C8-O9-H17 -18°; hydrogen bond O9-H···O7 2.04 Å | 0.00 |
| 2 | C1-O2-C3-O4 1°; O2-C3-C5-C6 -171°; C3-C5-C6-O7 -132°; C5-C6-C8-O9 -171°; C6-C8-O9-H17 -15°; hydrogen bond O9-H···O7 2.01 Å | 1.31 |
| 3 | C1-O2-C3-O4 0°; O2-C3-C5-C6 -177°; C3-C5-C6-O7 73°; C5-C6-C8-O9 -172°; C6-C8-O9-H17 -15°; hydrogen bond O9-H···O7 2.02 Å | 2.20 |
| 4 | C1-O2-C3-O4 0°; O2-C3-C5-C6 -153°; C3-C5-C6-O7 -149°; C5-C6-C8-O9 -178°; C6-C8-O9-H17 -16°; hydrogen bond O9-H···O7 2.03 Å | 4.83 |

### COCCc1cccc(F)c1

| conformer | shape | relative energy (kJ/mol) |
| --- | --- | --- |
| 1 | C1-O2-C3-C4 179°; O2-C3-C4-C5 179°; C3-C4-C5-C6 -89° | 0.00 |
| 2 | C1-O2-C3-C4 -176°; O2-C3-C4-C5 68°; C3-C4-C5-C6 -84° | 0.64 |
| 3 | C1-O2-C3-C4 -175°; O2-C3-C4-C5 69°; C3-C4-C5-C6 -77° | 0.80 |
| 4 | C1-O2-C3-C4 78°; O2-C3-C4-C5 176°; C3-C4-C5-C6 -87° | 4.85 |
| 5 | C1-O2-C3-C4 -75°; O2-C3-C4-C5 -64°; C3-C4-C5-C6 -99° | 6.54 |

### CN(CO)[C@]1(OCF)[C@H](C(N)=O)C[C@@H]1NC(=O)CO

| conformer | shape | relative energy (kJ/mol) |
| --- | --- | --- |
| 1 | C1-N2-C3-O4 -118°; N2-C3-O4-H25 43°; C1-N2-C5-O6 53°; N2-C5-O6-C7 67°; C5-O6-C7-F8 -92°; hydrogen bond N15-H···O4 1.89 Å; hydrogen bond O19-H···O17 2.00 Å | 0.00 |
| 2 | C1-N2-C3-O4 -84°; N2-C3-O4-H25 -54°; C1-N2-C5-O6 -65°; N2-C5-O6-C7 116°; C5-O6-C7-F8 -69°; hydrogen bond O4-H···O12 2.27 Å; hydrogen bond O19-H···O12 2.12 Å | 2.65 |
| 3 | C1-N2-C3-O4 66°; N2-C3-O4-H25 82°; C1-N2-C5-O6 -43°; N2-C5-O6-C7 150°; C5-O6-C7-F8 -77°; hydrogen bond O4-H···O12 1.95 Å; hydrogen bond O19-H···O17 2.00 Å | 4.62 |
| 4 | C1-N2-C3-O4 -43°; N2-C3-O4-H25 -59°; C1-N2-C5-O6 91°; N2-C5-O6-C7 -84°; C5-O6-C7-F8 89° | 10.51 |
| 5 | C1-N2-C3-O4 -61°; N2-C3-O4-H25 84°; C1-N2-C5-O6 -50°; N2-C5-O6-C7 -60°; C5-O6-C7-F8 -85°; hydrogen bond N15-H···O4 2.05 Å | 11.04 |

### CN(CO)[C@@]1(OCF)[C@H](C(N)=O)C[C@@H]1NC(=O)CO

| conformer | shape | relative energy (kJ/mol) |
| --- | --- | --- |
| 1 | C1-N2-C3-O4 -60°; N2-C3-O4-H25 -103°; C1-N2-C5-O6 -131°; N2-C5-O6-C7 27°; C5-O6-C7-F8 -93°; hydrogen bond O4-H···O17 1.89 Å; hydrogen bond O19-H···O17 2.01 Å | 0.00 |
| 2 | C1-N2-C3-O4 -147°; N2-C3-O4-H25 54°; C1-N2-C5-O6 69°; N2-C5-O6-C7 53°; C5-O6-C7-F8 -98°; hydrogen bond N11-H···O4 2.13 Å | 4.80 |
| 3 | C1-N2-C3-O4 -63°; N2-C3-O4-H25 -173°; C1-N2-C5-O6 -138°; N2-C5-O6-C7 32°; C5-O6-C7-F8 -95°; hydrogen bond O19-H···O17 1.98 Å | 15.20 |
| 4 | C1-N2-C3-O4 170°; N2-C3-O4-H25 -32°; C1-N2-C5-O6 -61°; N2-C5-O6-C7 -57°; C5-O6-C7-F8 -115°; hydrogen bond O4-H···O17 1.91 Å; hydrogen bond N11-H···O6 2.13 Å; hydrogen bond O19-H···O17 2.02 Å | 17.00 |
| 5 | C1-N2-C3-O4 69°; N2-C3-O4-H25 71°; C1-N2-C5-O6 -67°; N2-C5-O6-C7 -55°; C5-O6-C7-F8 -110°; hydrogen bond N11-H···O6 2.08 Å; hydrogen bond O19-H···O17 2.01 Å | 18.95 |